Reaction thermochemistry, computed (gas phase, 298.15 K, ±0.7 kcal/mol)

reaction	type	ΔH (kcal/mol)	Gibbs energy of reaction (kcal/mol)
COc1ccc(C(C)=O)s1 + hydrogen cyanide (C#N) ⇌ COc1ccc(C(C)(O)C#N)s1	addition of hydrogen cyanide to the carbonyl group	-5.3	6.3
COc1ccc(C(C)=O)s1 + nitric acid (O[N+](=O)[O-]) ⇌ COc1sc(C(C)=O)cc1[N+](=O)[O-] + water (O)	nitration of the aromatic ring with nitric acid	-26.4	-25.1
COc1ccc(C(C)=O)s1 + methylamine (CN) ⇌ CN=C(C)c1ccc(OC)s1 + water (O)	imine formation with methylamine	0.0	1.0
COc1ccc(C(C)=O)s1 + water (O) ⇌ COc1ccc(C(C)(O)O)s1	hydration of the carbonyl group	-0.1	11.9
COc1ccc(C(C)=O)s1 + chlorine (ClCl) ⇌ COc1ccc(C(=O)CCl)s1 + hydrogen chloride (Cl)	chlorination of a saturated carbon	-24.3	-23.6
COc1ccc(C(C)=O)s1 + methane (C) ⇌ acetaldehyde (CC=O) + COc1ccc(C)s1	exchange of groups with methane	13.0	10.7
COc1ccc(C(C)=O)s1 + hydroxylamine (NO) ⇌ COc1ccc(C(C)=NO)s1 + water (O)	oxime formation	-7.8	-5.7
COc1ccc(C(C)=O)s1 + chlorine (ClCl) ⇌ CC(=O)c1ccc(OCCl)s1 + hydrogen chloride (Cl)	chlorination of a saturated carbon	-28.9	-28.1
[N-]=[N+]=CC(=O)Cc1ccc(N)cc1 + nitric acid (O[N+](=O)[O-]) ⇌ [N-]=[N+]=CC(=O)Cc1ccc(N)c([N+](=O)[O-])c1 + water (O)	nitration of the aromatic ring with nitric acid	-30.1	-28.1
[N-]=[N+]=CC(=O)Cc1ccc(N)cc1 + nitric acid (O[N+](=O)[O-]) ⇌ [N-]=[N+]=CC(=O)Cc1ccc(N)cc1[N+](=O)[O-] + water (O)	nitration of the aromatic ring with nitric acid	-27.5	-25.3
[N-]=[N+]=CC(=O)Cc1ccc(N)cc1 + chlorine (ClCl) ⇌ [N-]=[N+]=CC(=O)Cc1ccc(N)c(Cl)c1 + hydrogen chloride (Cl)	chlorination of the aromatic ring	-29.4	-28.1
[N-]=[N+]=CC(=O)Cc1ccc(N)cc1 + methane (C) ⇌ CC=[N+]=[N-] + Nc1ccc(CC=O)cc1	exchange of groups with methane	18.9	15.4
[N-]=[N+]=CC(=O)Cc1ccc(N)cc1 + methanol (CO) ⇌ COC(O)(C=[N+]=[N-])Cc1ccc(N)cc1	addition of methanol to the carbonyl group	-1.0	11.9
[N-]=[N+]=CC(=O)Cc1ccc(N)cc1 + methane (C) ⇌ CC(=O)C=[N+]=[N-] + Cc1ccc(N)cc1	exchange of groups with methane	4.2	1.0
[N-]=[N+]=CC(=O)Cc1ccc(N)cc1 + methylamine (CN) ⇌ CN=C(C=[N+]=[N-])Cc1ccc(N)cc1 + water (O)	imine formation with methylamine	1.3	3.0
[N-]=[N+]=CC(=O)Cc1ccc(N)cc1 + hydroxylamine (NO) ⇌ [N-]=[N+]=CC(Cc1ccc(N)cc1)=NO + water (O)	oxime formation	-8.4	-6.5
CC#CCC#CCC(C)=O + methylamine (CN) ⇌ CC#CCC#CCC(C)=NC + water (O)	imine formation with methylamine	-0.3	0.6
CC#CCC#CCC(C)=O + hydrogen ([H][H]) ⇌ CC#CCC=CCC(C)=O	hydrogenation of the C#C bond to C=C	-41.4	-32.3
CC#CCC#CCC(C)=O + hydroxylamine (NO) ⇌ CC#CCC#CCC(C)=NO + water (O)	oxime formation	-10.5	-9.1
CC#CCC#CCC(C)=O + hydrogen cyanide (C#N) ⇌ CC#CCC#CCC(C)(O)C#N	addition of hydrogen cyanide to the carbonyl group	-12.3	-0.3
CC#CCC#CCC(C)=O + methane (C) ⇌ CC#CCC#CCC + acetaldehyde (CC=O)	exchange of groups with methane	8.8	6.5
CC#CCC#CCC(C)=O + hydrogen ([H][H]) ⇌ CC#CCC#CCC(C)O	hydrogenation of the C=O bond	-16.3	-7.0
CC#CCC#CCC(C)=O + water (O) ⇌ CC#CCC#CCC(C)(O)O	hydration of the carbonyl group	-7.1	5.2
CC#CCC#CCC(C)=O + chlorine (ClCl) ⇌ CC#CC(Cl)C#CCC(C)=O + hydrogen chloride (Cl)	chlorination of a saturated carbon	-24.1	-23.6
COC(=O)C1CCCC(CN)O1 + methane (C) ⇌ CC1CCCC(CN)O1 + methyl formate (COC=O)	exchange of groups with methane	4.4	2.5
COC(=O)C1CCCC(CN)O1 + chlorine (ClCl) ⇌ COC(=O)C1OC(CN)CCC1Cl + hydrogen chloride (Cl)	chlorination of a saturated carbon	-29.7	-28.9
COC(=O)C1CCCC(CN)O1 + chlorine (ClCl) ⇌ COC(=O)C1(Cl)CCCC(CN)O1 + hydrogen chloride (Cl)	chlorination of a saturated carbon	-32.3	-31.4
COC(=O)C1CCCC(CN)O1 + water (O) ⇌ methanol (CO) + NCC1CCCC(C(=O)O)O1	hydrolysis of the C(=O)-O bond	3.7	2.6
COC(=O)C1CCCC(CN)O1 + methane (C) ⇌ methylamine (CN) + COC(=O)C1CCCC(C)O1	exchange of groups with methane	5.5	3.4
C=Cc1ccc(CC)nn1 + hydrogen chloride (Cl) ⇌ CCc1ccc(CCCl)nn1	addition of hydrogen chloride to the C=C bond	-13.8	-3.1
C=Cc1ccc(CC)nn1 + chlorine (ClCl) ⇌ C=Cc1ccc(CCCl)nn1 + hydrogen chloride (Cl)	chlorination of a saturated carbon	-29.0	-28.2
C=Cc1ccc(CC)nn1 + water (O) ⇌ CCc1ccc(C(C)O)nn1	addition of water to the C=C bond	-11.8	-0.3
C=Cc1ccc(CC)nn1 + nitric acid (O[N+](=O)[O-]) ⇌ C=Cc1cc([N+](=O)[O-])c(CC)nn1 + water (O)	nitration of the aromatic ring with nitric acid	-24.8	-23.0
C=Cc1ccc(CC)nn1 + hydrogen bromide (Br) ⇌ CCc1ccc(C(C)Br)nn1	addition of hydrogen bromide to the C=C bond	-16.7	-5.8
C=Cc1ccc(CC)nn1 + nitric acid (O[N+](=O)[O-]) ⇌ C=Cc1nnc(CC)cc1[N+](=O)[O-] + water (O)	nitration of the aromatic ring with nitric acid	-23.4	-22.1
C=Cc1ccc(CC)nn1 + methane (C) ⇌ ethylene (C=C) + CCc1ccc(C)nn1	exchange of groups with methane	6.2	4.7
C=Cc1ccc(CC)nn1 + water (O) ⇌ CCc1ccc(CCO)nn1	addition of water to the C=C bond	-9.8	1.8
CS(=O)(=O)c1csc(Cl)n1 + chlorine (ClCl) ⇌ O=S(=O)(CCl)c1csc(Cl)n1 + hydrogen chloride (Cl)	chlorination of a saturated carbon	-25.2	-24.5
CS(=O)(=O)c1csc(Cl)n1 + chlorine (ClCl) ⇌ CS(=O)(=O)c1nc(Cl)sc1Cl + hydrogen chloride (Cl)	chlorination of the aromatic ring	-22.8	-22.2
CS(=O)(=O)c1csc(Cl)n1 + nitric acid (O[N+](=O)[O-]) ⇌ CS(=O)(=O)c1nc(Cl)sc1[N+](=O)[O-] + water (O)	nitration of the aromatic ring with nitric acid	-17.4	-15.7